# Calculated bonds broken and formed (isolated molecules, 298.15 K, bond dissociation enthalpies in kJ/mol, from a machine-learned potential, ±2 kJ/mol)

C=CCC(CBr)=NO + hydrogen bromide (Br) → BrCBr + C=CCC=NO: ΔH 57 kJ/mol
  broken: C-C in C=CCC(CBr)=NO 404, Br-H in hydrogen bromide (Br) 365
  formed: C-Br in BrCBr 274, C-H in C=CCC=NO 438

C=CCC(CC1CO1)=NO + hydrogen sulfide (S) → C=CS + CC(CC1CO1)=NO: ΔH 13 kJ/mol
  broken: C-C in C=CCC(CC1CO1)=NO 370, S-H in hydrogen sulfide (S) 380
  formed: C-S in C=CS 361, C-H in CC(CC1CO1)=NO 376